Distorted molecules, computed forces (kcal/mol/Å, ±0.2) and positions (Å). Atoms in the order of the SMILES, hydrogens last

BrC1=C[C@H]1c1ccccc1

Energy above the relaxed shape: 140.9 kcal/mol

atom  Fx (kcal/mol/Å)  Fy (kcal/mol/Å)  Fz (kcal/mol/Å)  x (Å)   y (Å)   z (Å)
Br1   -24.8            9.8              10.0             2.903   -2.782  -0.679
C2    219.3            21.8             -331.8           1.204   -2.340  0.152
C3    -216.1           -55.5            415.9            0.588   -2.481  1.095
C4    -24.4            18.6             3.3              -0.149  -1.786  -0.063
C5    190.5            -113.5           -222.0           -0.329  -0.280  -0.077
C6    -217.4           45.5             285.4            -0.934  0.423   0.701
C7    -46.7            72.4             -13.5            -1.157  1.747   0.735
C8    -97.9            215.3            111.2            -0.631  2.425   -0.340
C9    192.9            -150.9           -212.1           0.174   1.911   -1.136
C10   -13.2            -102.3           30.1             0.393   0.530   -1.134
H11   6.3              23.8             -106.3           0.495   -2.800  2.391
H12   30.6             -3.1             7.3              -1.032  -2.282  -0.546
H13   53.7             18.9             -63.3            -1.660  -0.090  1.677
H14   33.0             -15.5            -10.3            -1.971  2.222   1.353
H15   -17.2            -67.4            21.5             -0.654  3.639   -0.500
H16   -41.1            27.3             45.6             0.839   2.209   -2.055
H17   -27.5            54.9             28.9             1.031   -0.187  -1.841

C=C/C=C(/C(=O)S(C)(=O)=O)c1cccs1

Energy above the relaxed shape: 210.7 kcal/mol

atom  Fx (kcal/mol/Å)  Fy (kcal/mol/Å)  Fz (kcal/mol/Å)  x (Å)   y (Å)   z (Å)
C1    -25.5            -159.4           -330.5           -2.683  2.672   0.009
C2    -116.5           98.1             -175.7           -1.837  1.594   -0.380
C3    -41.9            123.6            231.8            -0.799  0.996   0.157
C4    56.3             -80.9            -50.6            0.033   0.095   -0.106
C5    172.6            -101.5           8.4              0.967   -0.389  0.773
O6    -120.3           89.5             43.8             2.002   -1.199  0.435
S7    355.9            180.3            -64.7            0.948   0.070   2.493
C8    -3.8             36.0             -1.7             2.304   -0.836  3.325
O9    -75.4            -118.8           -28.5            1.611   1.551   2.615
O10   -261.6           -62.6            128.3            -0.124  -0.243  3.166
C11   117.2            -14.6            -99.2            -0.052  -0.618  -1.284
C12   -99.4            -1.5             23.4             -0.993  -1.165  -1.998
C13   27.4             -79.4            -210.3           -0.752  -1.596  -3.249
C14   -139.0           58.2             204.2            0.650   -1.533  -3.857
S15   -27.5            8.4              46.8             1.537   -0.771  -2.582
H16   43.1             -50.3            44.0             -3.380  3.288   -0.780
H17   40.3             148.0            290.8            -2.549  3.100   0.756
H18   -24.7            0.8              52.2             -1.782  1.436   -1.565
H19   18.9             -35.0            -49.4            -0.792  1.489   1.283
H20   -6.5             -6.6             -4.3             3.265   -0.563  2.886
H21   -3.3             -28.3            -23.7            2.256   -0.254  4.304
H22   -0.5             0.3              6.1              2.123   -1.904  3.352
H23   25.9             -3.9             -12.6            -2.042  -1.184  -1.584
H24   47.8             31.5             69.5             -1.579  -2.065  -4.085
H25   40.8             -31.8            -98.4            1.266   -1.704  -4.601